**Calculated tautomers (gas phase, 298.15 K, from a machine-learned potential, ±0.02 eV)**

tautomer A: tautomer B, ΔH (A to B) (eV), ΔG (A to B) (eV)
C=C(O)ON1CCOC(N(C)C)C1: CC(=O)ON1CCOC(N(C)C)C1, -1.029, -1.068
C#Cc1ncc(OC(=C)O)[nH]1: C#Cc1nc(OC(C)=O)c[nH]1, -1.338, -1.354
C#Cc1ncc(OC(C)=O)[nH]1: C#Cc1nc(OC(C)=O)c[nH]1, -0.120, -0.115
C#Cc1nc(OC(=C)O)c[nH]1: C#Cc1nc(OC(C)=O)c[nH]1, -1.056, -1.090